## Conformers of COc1ccc(BCC(N)=O)cc1 (calculated, isolated molecules, atoms numbered as in the SMILES, hydrogens last, ±0.4 kJ/mol)

| conformer | shape | ΔE (kJ/mol) |
| --- | --- | --- |
| 1 | C1-O2-C3-C4 1°; C5-C6-B7-C8 3°; C6-B7-C8-C9 -76°; B7-C8-C9-N10 -80°; C8-C9-N10-H22 -177° | 0.00 |
| 2 | C1-O2-C3-C4 179°; C5-C6-B7-C8 3°; C6-B7-C8-C9 -77°; B7-C8-C9-N10 -78°; C8-C9-N10-H22 -177° | 0.64 |
| 3 | C1-O2-C3-C4 0°; C5-C6-B7-C8 -179°; C6-B7-C8-C9 -176°; B7-C8-C9-N10 -92°; C8-C9-N10-H22 10° | 3.02 |
| 4 | C1-O2-C3-C4 180°; C5-C6-B7-C8 -179°; C6-B7-C8-C9 -174°; B7-C8-C9-N10 -91°; C8-C9-N10-H22 11° | 3.63 |